# Bond dissociation enthalpies of CC(=O)NC1CCC=CC1Br, computed (gas phase, 298.15 K, ±0.02 eV)

bond: radicals formed; bond dissociation enthalpy (eV)
C-Br: CC(=O)NC1[CH]C=CCC1 + [Br]; 2.513
C-H: CC(=O)NC1C[CH]C=CC1Br + [H]; 3.601
C-H: CC(=O)NC1CCC=C[C]1Br + [H]; 3.745
C-C: [CH3] + O=[C]NC1CCC=CC1Br; 3.857
C-H: CC(=O)N[C]1CCC=CC1Br + [H]; 3.926
C-N: CC([NH])=O + BrC1[CH]CCC=C1; 4.066
C-N: C[C]=O + [NH]C1CCC=CC1Br; 4.263
C-H: [CH2]C(=O)NC1CCC=CC1Br + [H]; 4.269
C-H: CC(=O)NC1[CH]CC=CC1Br + [H]; 4.332
N-H: CC(=O)[N]C1CCC=CC1Br + [H]; 4.714
C-H: CC(=O)NC1CC[C]=CC1Br + [H]; 4.766
C-H: CC(=O)NC1CCC=[C]C1Br + [H]; 4.828